Relaxed molecules: computed positions (Å); atoms in the order of the SMILES, hydrogens last

atom x y z
O1 -0.36 2.88 0.97
B2 -0.10 1.56 1.21
O3 -0.24 1.17 2.50
C4 0.33 0.58 0.05
C5 -0.15 0.84 -1.41
C6 -0.31 -0.68 -1.60
C7 -0.30 -0.84 -0.06
C8 0.46 -2.03 0.45
Cl9 0.58 -2.02 2.25
H10 -0.27 3.11 0.04
H11 -0.03 0.24 2.63
H12 1.42 0.46 0.05
H13 0.53 1.36 -2.08
H14 -1.12 1.35 -1.42
H15 0.58 -1.11 -2.04
H16 -1.19 -1.03 -2.14
H17 -1.32 -0.85 0.34
H18 1.49 -2.02 0.09
H19 -0.01 -2.97 0.18

Bonds of each atom but hydrogen, with their lengths:
O1: B2 1.37, H10 0.96
B2: O1 1.37, O3 1.35, C4 1.58
O3: B2 1.35, H11 0.96
C4: B2 1.58, C5 1.56, C7 1.56, H12 1.10
C5: C4 1.56, C6 1.54, H13 1.09, H14 1.10
C6: C5 1.54, C7 1.55, H15 1.08, H16 1.09
C7: C4 1.56, C6 1.55, C8 1.50, H17 1.10
C8: C7 1.50, Cl9 1.80, H18 1.09, H19 1.09
Cl9: C8 1.80

SMILES: OB(O)[C@@H]1CC[C@H]1CCl


atom x y z
C1 -2.58 -1.42 1.46
O2 -1.17 -1.18 1.47
C3 -0.63 -1.02 0.25
O4 -1.27 -1.09 -0.77
C5 0.85 -0.78 0.34
C6 1.47 -0.37 -0.98
C7 1.00 1.00 -1.48
C8 1.33 2.13 -0.54
N9 0.41 2.62 0.23
N10 -0.43 3.03 0.88
H11 -2.81 -2.33 0.91
H12 -3.11 -0.59 1.01
H13 -2.86 -1.53 2.50
H14 1.30 -1.70 0.72
H15 1.02 -0.02 1.11
H16 1.23 -1.12 -1.74
H17 2.56 -0.36 -0.87
H18 1.46 1.21 -2.45
H19 -0.08 0.97 -1.64
H20 2.31 2.54 -0.40

Bonds of each atom but hydrogen, with their lengths:
C1: O2 1.43, H11 1.09, H12 1.08, H13 1.08
O2: C1 1.43, C3 1.34
C3: O2 1.34, O4 1.21, C5 1.50
O4: C3 1.21
C5: C3 1.50, C6 1.51, H14 1.09, H15 1.10
C6: C5 1.51, C7 1.53, H16 1.09, H17 1.10
C7: C6 1.53, C8 1.51, H18 1.09, H19 1.09
C8: C7 1.51, N9 1.30, H20 1.07
N9: C8 1.30, N10 1.14
N10: N9 1.14

Double bonds: C3=O4, C8=N9, N9=N10

SMILES: COC(=O)CCCC=[N+]=[N-]